# Computed heats of reaction (gas phase, 298.15 K, ±3 kJ/mol)

| reaction | reaction enthalpy (kJ/mol) |
| --- | --- |
| C#CC(N)CC(C)=O + C#N (hydrogen cyanide) -> C#CC(N)CC(C)(O)C#N | -58.7 |
| C#CC(N)CC(C)=O + [H][H] (hydrogen) -> C=CC(N)CC(C)=O | -175.5 |
| C#CC(N)CC(C)=O + C (methane) -> C#CC (propyne) + CC(=O)CCN | 11.1 |
| C#CC(N)CC(C)=O + C (methane) -> C#CCN (aminomethylacetylene) + CCC(C)=O (2-butanone) | 23.5 |
| C#CC(N)CC(C)=O + NO (hydroxylamine) -> C#CC(N)CC(C)=NO + O (water) | -41.6 |
| C#CC(N)CC(C)=O + ClCl (chlorine) -> C#CC(N)(Cl)CC(C)=O + Cl (hydrogen chloride) | -131.5 |
| C#CC(N)CC(C)=O + CN (methylamine) -> C#CC(N)CC(C)=NC + O (water) | 3.7 |
| C#CC(N)CC(C)=O + ClCl (chlorine) -> C#CC(N)C(Cl)C(C)=O + Cl (hydrogen chloride) | -112.6 |
| FC(F)C1NC1C(F)F + ClCl (chlorine) -> FC(F)C1NC1(Cl)C(F)F + Cl (hydrogen chloride) | -112.5 |
| FC(F)C1NC1C(F)F + ClCl (chlorine) -> FC(F)C1NC1C(F)(F)Cl + Cl (hydrogen chloride) | -120.3 |
| FC(F)C1NC1C(F)F + C (methane) -> CC1NC1C(F)F + FCF | 24.9 |